## Computed geometry (gas phase, Å, at the energy minimum)

25
C8H14O3
C -2.041 -0.464 1.486
H 2.769 3.738 -1.425
C -0.768 1.023 0.154
H 1.271 -1.292 -0.676
C 2.849 2.714 -1.777
H -0.092 1.863 0.298
H -1.095 -1.992 0.302
H -4.283 -4.321 1.845
H -1.703 1.342 -0.309
C 1.137 -0.231 -0.464
O 2.031 1.917 -0.953
H -0.712 -2.059 2.020
C -2.580 -2.864 1.505
C -3.490 -3.633 1.686
C -1.514 -1.887 1.301
C 2.078 0.561 -1.334
H -2.802 -0.248 0.731
H -2.498 -0.374 2.470
H 1.785 0.453 -2.385
H 3.894 2.395 -1.720
H 3.098 0.170 -1.219
H 1.363 -0.063 0.591
O -1.004 0.500 1.429
O -0.219 0.086 -0.737
H 2.524 2.664 -2.820
SMILES: C#CCCOCOCCOC

25
C8H13NO3
H 3.111 -1.053 -1.310
H -0.744 0.266 -0.969
H 3.004 1.041 0.794
C -2.319 -1.003 -0.258
H -1.233 2.864 -0.237
H 4.121 -0.845 0.129
N 2.158 0.545 1.009
C 1.038 1.291 1.480
C 1.979 -0.691 0.444
H 1.376 2.012 2.226
C -1.744 0.370 -0.549
H -1.638 -1.525 0.413
H -1.087 2.765 1.548
H 0.326 0.593 1.914
C -0.927 2.239 0.604
O 0.438 1.983 0.392
H -2.376 0.916 -1.257
O 0.916 -1.278 0.497
O -1.689 1.078 0.684
H -2.714 -2.922 -3.428
C -2.607 -2.374 -2.525
C -2.485 -1.770 -1.490
C 3.189 -1.265 -0.244
H 3.189 -2.342 -0.112
H -3.281 -0.895 0.245
SMILES: C#CCCOCOCNC(C)=O